Electron affinities of radicals, computed (isolated molecules, 298.15 K, ±2 kJ/mol)

radical: anion, electron affinity (kJ/mol)
Cc1cc([O])[nH]n1: Cc1cc([O-])[nH]n1, 205.0
CC1=N[N]C(C(N)=O)=C1: Cc1cc(C(N)=O)[n-]n1, 319.5
CC1=CC(C(F)(F)F)=N[N]1: Cc1cc(C(F)(F)F)n[n-]1, 333.9